Acidities, calculated (isolated molecules, 298.15 K, ±0.6 kcal/mol)

**CC(Oc1cc(C#N)nc(C=O)n1)S(N)(=O)=O**

| ion formed | atom | deprotonation enthalpy (kcal/mol) |
| --- | --- | --- |
| CC(Oc1cc(C#N)nc(C=O)n1)S([NH-])(=O)=O | N | 332.0 |
| C[C-](Oc1cc(C#N)nc(C=O)n1)S(N)(=O)=O | C | 358.2 |

**CC(Oc1ccccc1)Oc1n[nH]c([N+](=O)[O-])n1**

| ion formed | atom | deprotonation enthalpy (kcal/mol) |
| --- | --- | --- |
| CC(Oc1ccccc1)Oc1n[n-]c([N+](=O)[O-])n1 | N | 318.3 |